## Conformers, calculated (isolated molecules, atoms numbered as in the SMILES, hydrogens last, machine-learned potential, ±0.1 kcal/mol)

### OB(O)/N=C\C=C\c1ccc(Cl)cc1

conformer: shape | relative energy (kcal/mol)
1: H15-O1-B2-O3 -5°; O1-B2-O3-H16 176°; O1-B2-N4-C5 69°; N4-C5-C6-C7 179°; C6-C7-C8-C9 -179° | 0.00
2: H15-O1-B2-O3 178°; O1-B2-O3-H16 -178°; O1-B2-N4-C5 -93°; N4-C5-C6-C7 180°; C6-C7-C8-C9 -179° | 0.94
3: H15-O1-B2-O3 -3°; O1-B2-O3-H16 3°; O1-B2-N4-C5 94°; N4-C5-C6-C7 180°; C6-C7-C8-C9 3° | 4.07

### O/C=C/C=N\Cl

1: H7-O1-C2-C3 0°; C2-C3-C4-N5 180° | 0.00
2: H7-O1-C2-C3 -180°; C2-C3-C4-N5 180° | 1.32
3: H7-O1-C2-C3 0°; C2-C3-C4-N5 0° | 4.26
4: H7-O1-C2-C3 -180°; C2-C3-C4-N5 0° | 4.64

### O/C=C\C=N/Cl

1: H7-O1-C2-C3 179°; C2-C3-C4-N5 179° | 0.00
2: H7-O1-C2-C3 0°; C2-C3-C4-N5 180° | 0.64
3: H7-O1-C2-C3 17°; C2-C3-C4-N5 -42° | 1.20

### O/C=C/C=N\F

1: H7-O1-C2-C3 0°; C2-C3-C4-N5 179° | 0.00
2: H7-O1-C2-C3 -180°; C2-C3-C4-N5 180° | 1.33
3: H7-O1-C2-C3 0°; C2-C3-C4-N5 -1° | 2.53
4: H7-O1-C2-C3 -180°; C2-C3-C4-N5 0° | 2.79